Calculated conformers of CN(C)[C@@H]1SCC[C@H]2C[C@H]21 (isolated molecules, atoms numbered as in the SMILES, hydrogens last, ±0.4 kJ/mol):

conformer,shape,ΔE (kJ/mol)
1,C1-N2-C4-S5 58°,0.0
2,C1-N2-C4-S5 -69°,4.6
3,C1-N2-C4-S5 -157°,7.3
4,C1-N2-C4-S5 -65°,9.2
5,C1-N2-C4-S5 -52°,10.3